Computed reaction enthalpies from bond strengths (isolated molecules, 298.15 K, bond dissociation enthalpies in kJ/mol, machine-learned potential, ±1.8 kJ/mol):

CC(CN)CCN + ClCl -> CC(Cl)CCN + NCCl: ΔH -125.2 kJ/mol
  broken: C-C in CC(CN)CCN 335.1, Cl-Cl in ClCl 242.0
  formed: C-Cl in CC(Cl)CCN 359.5, C-Cl in NCCl 342.8

CC(CN)CF + O -> OCF + CCCN: ΔH 31.8 kJ/mol
  broken: C-C in CC(CN)CF 381.6, O-H in O 496.4
  formed: C-O in OCF 431.5, C-H in CCCN 414.7

CC(CN)CN + C -> CC(C)(CN)CN + [H][H]: ΔH 41.1 kJ/mol
  broken: C-H in CC(CN)CN 408.1, C-H in C 438.0
  formed: C-C in CC(C)(CN)CN 369.6, H-H in [H][H] 435.4